Calculated bond lengths and angles of O=C(O)C[C@H](C(=O)O)[C@H]1CO1 (gas phase, atoms numbered as in the SMILES, hydrogens last)

{"bond": "O1=C2", "length_angstrom": 1.203}
{"bond": "C2-O3", "length_angstrom": 1.345}
{"bond": "C2-C4", "length_angstrom": 1.502}
{"bond": "C4-C5", "length_angstrom": 1.517}
{"bond": "C5-C6", "length_angstrom": 1.511}
{"bond": "C6=O7", "length_angstrom": 1.203}
{"bond": "C6-O8", "length_angstrom": 1.344}
{"bond": "C5-C9", "length_angstrom": 1.510}
{"bond": "C9-C10", "length_angstrom": 1.458}
{"bond": "C10-O11", "length_angstrom": 1.434}
{"bond": "O11-C9", "length_angstrom": 1.425}

{"angle": "O1-C2-O3", "value_degrees": 123.0}
{"angle": "O1-C2-C4", "value_degrees": 125.2}
{"angle": "O3-C2-C4", "value_degrees": 111.8}
{"angle": "C2-C4-C5", "value_degrees": 111.5}
{"angle": "C4-C5-C6", "value_degrees": 110.7}
{"angle": "C4-C5-C9", "value_degrees": 110.4}
{"angle": "C6-C5-C9", "value_degrees": 108.8}
{"angle": "C5-C6-O7", "value_degrees": 125.0}
{"angle": "C5-C6-O8", "value_degrees": 111.7}
{"angle": "O7-C6-O8", "value_degrees": 123.2}
{"angle": "C5-C9-C10", "value_degrees": 121.2}
{"angle": "C5-C9-O11", "value_degrees": 114.9}
{"angle": "C10-C9-O11", "value_degrees": 59.6}
{"angle": "C9-C10-O11", "value_degrees": 59.0}